Bonds broken and formed (calculated, isolated molecules, 298.15 K, bond dissociation enthalpies in kJ/mol, ±2 kJ/mol):

OC1CCCC(Cl)O1 + ClCl (chlorine) → OC1CC(Cl)CC(Cl)O1 + Cl (hydrogen chloride); broken C-H in OC1CCCC(Cl)O1 417, Cl-Cl in ClCl (chlorine) 242; formed C-Cl in OC1CC(Cl)CC(Cl)O1 354, H-Cl in Cl (hydrogen chloride) 431; ΔH 659 - 785 = -126 kJ/mol